**Bond dissociation enthalpies (calculated, gas phase, 298.15 K, machine-learned potential, ±0.5 kcal/mol)**

**NC(=O)c1ccc(C2CC2)s1**

bond	radicals formed	bond dissociation enthalpy (kcal/mol)
C-N	amino radical ([NH2]) + O=[C]c1ccc(C2CC2)s1	96.4
C-C	N[C]=O + [c]1ccc(C2CC2)s1	105.6
C-C	NC(=O)c1cc[c]s1 + [CH]1CC1	117.3
N-H	[NH]C(=O)c1ccc(C2CC2)s1 + hydrogen atom ([H])	110.2
C-H	NC(=O)c1[c]cc(C2CC2)s1 + hydrogen atom ([H])	114.2
C-H	NC(=O)c1c[c]c(C2CC2)s1 + hydrogen atom ([H])	115.3
C-H	NC(=O)c1ccc([C]2CC2)s1 + hydrogen atom ([H])	93.6
C-H	NC(=O)c1ccc(C2[CH]C2)s1 + hydrogen atom ([H])	108.4

**C#CCc1ncccn1**

bond	radicals formed	bond dissociation enthalpy (kcal/mol)
C-C	[C]#C + [CH2]c1ncccn1	113.5
C-C	C#C[CH2] + [c]1ncccn1	88.9
C-H	[C]#CCc1ncccn1 + hydrogen atom ([H])	133.4
C-H	C#C[CH]c1ncccn1 + hydrogen atom ([H])	81.9
C-H	C#CCc1n[c]ccn1 + hydrogen atom ([H])	106.6
C-H	C#CCc1nc[c]cn1 + hydrogen atom ([H])	114.7